Geometry, calculated (isolated molecules, Å, at the energy minimum)

**CNCCOc1cnncc1Br, C7H10BrN3O**

Rotational constants (GHz): 0.831, 0.476, 0.329

22
CNCCOc1cnncc1Br
N -1.1833 -2.4127 0.1947
H 0.8650 -0.8416 -0.9542
H -0.8464 -3.1630 -1.7182
C 0.3955 1.3670 0.3945
C -1.4258 -2.3740 -1.2384
C -0.0481 3.6972 0.5217
H 1.8819 -0.8874 0.5029
H 0.2823 -2.3290 1.6507
N 1.0240 4.0031 -0.2078
C 0.8561 -0.9462 0.1326
C -0.4087 2.3990 0.8516
Br -1.9349 2.0528 1.8803
H -1.7331 -1.6999 0.6550
H -1.1702 -1.4232 -1.7215
H 2.1970 1.0286 -0.7619
O 0.0710 0.1057 0.7009
H -2.4779 -2.5729 -1.4273
C 1.5064 1.7574 -0.3646
H 0.7863 -3.0690 0.1366
H -0.6452 4.5338 0.8561
N 1.8010 3.0228 -0.6499
C 0.2072 -2.2485 0.5664

**CNCCc1c(C)nn(C#N)c1O[C@H](S)CCNc1nnno1, C12H18N8O2S**

Rotational constants (GHz): 0.410, 0.166, 0.137

41
CNCCc1c(C)nn(C#N)c1O[C@H](S)CCNc1nnno1
O 1.3673 -3.9629 0.7922
C -1.7945 2.9005 0.7160
C 0.7282 2.3316 0.9256
H -0.3013 -2.5717 -2.6916
S -1.4532 -1.6450 -0.2145
H -2.8945 4.2870 1.8756
O -0.3939 0.5254 -1.4990
C 1.6637 1.1416 0.7331
H -1.6235 3.4436 2.7732
C -1.0671 1.3783 -0.7124
C -3.2130 1.2503 -1.8832
C 0.0715 -1.5586 -2.5449
N -2.4095 1.6675 -0.8966
N 1.1592 -5.3932 0.5693
H 1.5740 -1.5415 0.1901
H 1.7934 0.9649 -0.3341
H 1.0407 -1.0486 3.2152
H 1.8945 -0.6021 -1.9060
H 2.6456 1.3876 1.1388
H 2.5286 -0.1321 2.9910
C 1.4556 -0.1302 2.8063
C -0.9615 -0.7913 -1.7395
N 1.2062 -4.3849 -1.3705
H 1.0162 0.7159 3.3451
H 2.1048 -2.1936 -2.6280
C -0.6337 2.1636 0.3224
C 1.4784 -1.6047 -1.9587
N -2.8587 2.6120 -0.0018
H 0.6100 2.5392 1.9915
N 1.0816 -5.5437 -0.6613
H 1.2023 3.2190 0.4967
N 1.5583 -2.1668 -0.6237
N -3.8847 0.8552 -2.7418
H 0.2230 -0.2142 1.1962
H -2.7098 -1.1821 -0.2020
N 1.2174 -0.0971 1.3664
C -1.8824 3.8974 1.8167
H -1.1939 4.7244 1.6453
H 0.1366 -1.0834 -3.5254
C 1.3803 -3.4723 -0.4352
H -1.8622 -0.6851 -2.3365

**CNCCc1cnccn1, C7H11N3**

Rotational constants (GHz): 3.316, 0.744, 0.631

21
CNCCc1cnccn1
C -0.0455 2.2811 -2.5664
N -0.6059 0.9024 -0.7061
N 0.8118 1.3912 -3.0699
C 0.2477 -0.0010 -1.1987
H -1.6872 -0.5328 3.4832
C -0.7442 2.0372 -1.3932
H -0.4134 -1.9549 -0.6750
H 1.3293 -1.7842 -0.8390
C 0.4310 -1.2963 -0.4596
H -0.0369 0.1069 3.3637
C 0.5291 -1.1358 1.0531
H -1.1994 -0.1294 1.2070
H 1.2265 -0.3156 1.2883
C 0.9490 0.2625 -2.3795
N -0.7808 -0.9387 1.6483
H 0.9568 -2.0463 1.4779
C -0.6946 -0.7269 3.0824
H -0.1744 3.2070 -3.1098
H -0.3106 -1.6283 3.5608
H -1.4342 2.7695 -0.9958
H 1.6458 -0.4674 -2.7719

**CNCN(C)[C@H](C)O[C@H]1CCC[C@H](Cl)C1, C11H23ClN2O**

Rotational constants (GHz): 0.824, 0.290, 0.243

38
CNCN(C)[C@H](C)O[C@H]1CCC[C@H](Cl)C1
H -1.2953 0.7788 0.2597
H -0.0608 0.5428 3.6073
H 0.7527 0.0789 -2.7871
H 1.9318 -2.9201 0.6359
H 0.1503 3.0080 3.3906
H 0.2085 -3.1648 0.3907
C 0.9461 -2.6713 1.0222
H -0.8621 -0.5544 -4.5014
N -0.1345 0.9966 2.7054
C 1.1604 0.9246 2.0604
H -0.7601 2.8100 1.8883
H 1.0818 1.4422 1.0936
C -0.5769 2.3716 2.8696
H 0.8488 -3.0516 2.0376
C -2.2961 0.8397 -1.6675
H -2.8358 0.7782 -3.7694
H 3.3012 -1.5723 1.5115
H -0.9830 -1.4336 -0.8143
C 0.7102 -1.1750 0.9953
Cl -2.2620 -1.9729 -3.3036
C 0.0371 -0.7142 -2.5500
H -0.3095 -0.9555 1.3127
C -1.1686 -0.5403 -3.4589
C -1.9437 0.7296 -3.1461
H 3.2246 -0.0443 0.6200
H -0.3524 1.5306 -1.0261
H -3.0071 0.0535 -1.4051
C 2.9857 -0.5347 1.5698
H 3.5571 -0.0573 2.3640
H -1.5118 2.3898 3.4251
N 1.5700 -0.4589 1.9051
H 0.5254 -1.6690 -2.7394
H -1.3008 1.5700 -3.4273
H 1.9450 1.4313 2.6385
H -2.7919 1.7922 -1.4792
O 0.8859 -0.6936 -0.3462
C -1.0459 0.7135 -0.8012
C -0.3244 -0.5981 -1.0805

**CNCN(C)[C@H](C)O[C@H]1CCC[C@@H](Cl)C1, C11H23ClN2O**

Rotational constants (GHz): 0.839, 0.267, 0.233

38
CNCN(C)[C@H](C)O[C@H]1CCC[C@@H](Cl)C1
N 0.9504 -1.2508 1.0932
H 0.6975 0.9864 -1.8936
H -2.7681 2.4958 -2.2428
H -2.6434 0.0940 0.6290
C -2.3180 0.6149 -0.2719
H 1.9237 -1.0924 2.9314
H 3.6482 -0.9428 1.4604
H -1.0810 -1.4311 1.2489
H -0.3910 3.1502 -2.5484
C 3.0770 0.5884 0.2385
H 2.2708 1.0419 0.8235
H -2.1408 2.5128 0.7306
O -0.5486 -0.9804 -0.6922
C -0.4097 -3.1560 0.1631
C -0.6963 2.6285 -1.6416
C -2.1858 2.8566 -1.3916
H 2.4124 -2.6811 0.5300
C -0.8256 0.4027 -0.5112
C -0.3112 -1.6812 0.5085
H -0.2529 0.7646 0.3495
H 1.8453 -1.5743 -0.7371
H 1.2202 -2.6918 2.6487
C 1.0742 -1.6129 2.4898
H -2.4045 3.9171 -1.2705
N 3.2907 -0.8213 0.5234
H -1.4246 -3.3953 -0.1458
C -2.6232 2.0964 -0.1538
C 2.1241 -1.6439 0.3140
H 4.0004 1.1346 0.4211
H 0.2629 -3.3995 -0.6568
H -0.8818 0.7099 -2.6188
H 2.8287 0.6971 -0.8176
C -0.3720 1.1422 -1.7536
H -0.1207 3.0640 -0.8194
H 0.1808 -1.3042 3.0318
Cl -4.3832 2.3330 0.1223
H -0.1532 -3.7710 1.0250
H -2.8717 0.1987 -1.1164

**CNCN(C)[C@H](C)O[C@@H]1CCC[C@H](Cl)C1, C11H23ClN2O**

Rotational constants (GHz): 0.801, 0.224, 0.216

38
CNCN(C)[C@H](C)O[C@@H]1CCC[C@H](Cl)C1
H 1.2085 -2.3538 -0.1202
H 0.6250 1.0218 -1.2931
H 0.4766 2.1249 4.1376
H 0.5467 -1.2182 2.4213
H -0.6740 0.2439 -2.7221
H 1.3913 2.3576 1.7192
H 1.5701 0.1198 2.9420
H 0.2525 2.5381 0.3890
C -0.5056 -0.8292 -2.5447
C 0.3929 0.5463 1.2043
H -0.6441 3.5885 2.4712
C 0.4033 2.0599 1.3585
H 2.2674 -0.1150 -2.8280
C -0.6691 2.5059 2.3476
C -2.4381 -1.4825 -3.8160
H 2.9991 -0.8921 -1.4131
H -0.5589 0.2220 0.7698
C 2.4405 -0.0239 -1.7557
H -1.6581 2.2571 1.9515
H 3.0415 0.8639 -1.5719
C 0.6921 -2.3119 -1.0761
H -3.3872 -2.0093 -3.7541
Cl -0.2312 -0.4812 5.1158
C 0.5837 -0.1373 2.5491
C 1.1234 0.0871 -1.0105
H -2.3178 -1.2521 -1.7937
N -1.7361 -1.5933 -2.5482
H -2.6345 -0.4463 -4.1222
H -1.2634 2.1196 4.4009
C -0.4820 0.3201 3.5276
H -1.4650 -0.0148 3.1962
H 1.3909 -2.6044 -1.8712
O 1.4512 0.1102 0.3609
C -0.4802 1.8269 3.7024
H -1.8440 -1.9542 -4.5982
H -0.1313 -3.0196 -1.0727
H 0.1052 -1.2037 -3.3822
N 0.1588 -0.9707 -1.2711